**Bond lengths and angles, calculated (isolated molecules, atoms numbered as in the SMILES, hydrogens last)**

C=CCc1c(S(N)(=O)=O)cc([C@H](CCO)Oc2nnsn2)nc1Br:

| bond | length (Å) |
| --- | --- |
| C1=C2 | 1.329 |
| C2-C3 | 1.506 |
| C3-C4 | 1.502 |
| C4:C5 | 1.399 |
| C5-S6 | 1.780 |
| S6-N7 | 1.633 |
| S6=O8 | 1.428 |
| S6=O9 | 1.426 |
| C5:C10 | 1.389 |
| C10:C11 | 1.386 |
| C11-C12 | 1.508 |
| C12-C13 | 1.517 |
| C13-C14 | 1.513 |
| C14-O15 | 1.421 |
| C12-O16 | 1.439 |
| O16-C17 | 1.326 |
| C17:N18 | 1.374 |
| N18:N19 | 1.291 |
| N19:S20 | 1.656 |
| S20:N21 | 1.621 |
| C11:N22 | 1.333 |
| N22:C23 | 1.318 |
| C23-Br24 | 1.894 |
| C23:C4 | 1.403 |
| N21:C17 | 1.313 |

| angle | value (degrees) |
| --- | --- |
| C1-C2-C3 | 126.0 |
| C2-C3-C4 | 114.0 |
| C3-C4-C5 | 124.1 |
| C3-C4-C23 | 121.8 |
| C5-C4-C23 | 114.1 |
| C4-C5-S6 | 118.7 |
| C4-C5-C10 | 121.3 |
| S6-C5-C10 | 120.0 |
| C5-S6-N7 | 103.8 |
| C5-S6-O8 | 106.8 |
| C5-S6-O9 | 107.5 |
| N7-S6-O8 | 107.6 |
| N7-S6-O9 | 108.0 |
| O8-S6-O9 | 121.7 |

C=CCc1cc(C(C)=O)c(C(=O)O)c(C=C)c1/N=N/c1nnns1:

| bond | length (Å) |
| --- | --- |
| C1=C2 | 1.331 |
| C2-C3 | 1.503 |
| C3-C4 | 1.508 |
| C4:C5 | 1.387 |
| C5:C6 | 1.390 |
| C6-C7 | 1.509 |
| C7-C8 | 1.506 |
| C7=O9 | 1.212 |
| C6:C10 | 1.402 |
| C10-C11 | 1.497 |
| C11=O12 | 1.202 |
| C11-O13 | 1.343 |
| C10:C14 | 1.399 |
| C14-C15 | 1.485 |
| C15=C16 | 1.334 |
| C14:C17 | 1.411 |
| C17-N18 | 1.411 |
| N18=N19 | 1.256 |
| N19-C20 | 1.402 |
| C20:N21 | 1.306 |
| N21:N22 | 1.353 |
| N22:N23 | 1.282 |
| N23:S24 | 1.677 |
| C17:C4 | 1.403 |
| S24:C20 | 1.707 |

| angle | value (degrees) |
| --- | --- |
| C1-C2-C3 | 124.0 |
| C2-C3-C4 | 112.0 |
| C3-C4-C5 | 120.0 |
| C3-C4-C17 | 121.6 |
| C5-C4-C17 | 118.4 |
| C4-C5-C6 | 121.6 |
| C5-C6-C7 | 115.7 |
| C5-C6-C10 | 119.2 |
| C7-C6-C10 | 125.1 |
| C6-C7-C8 | 120.4 |
| C6-C7-O9 | 118.6 |
| C8-C7-O9 | 120.9 |
| C6-C10-C11 | 120.8 |
| C6-C10-C14 | 121.2 |